Reaction energies, calculated (isolated molecules, 298.15 K, ±4 kJ/mol)

| reaction | ΔH (kJ/mol) | Gibbs energy of reaction (kJ/mol) | log10 K |
| --- | --- | --- | --- |
| CC(CC1OCCCC1OC(F)(F)F)C[Si](C)(C)C + chlorine, ClCl -> CC(CC1OCC(Cl)CC1OC(F)(F)F)C[Si](C)(C)C + hydrogen chloride, Cl | -117.2 | -112.6 | 19.7 |
| CC(CC1OCCCC1OC(F)(F)F)C[Si](C)(C)C + chlorine, ClCl -> CC(CC1(Cl)OCCCC1OC(F)(F)F)C[Si](C)(C)C + hydrogen chloride, Cl | -126.2 | -121.8 | 21.3 |
| CC(CC1OCCCC1OC(F)(F)F)C[Si](C)(C)C + methane, C -> ethane, CC + C[Si](C)(C)CCCC1OCCCC1OC(F)(F)F | 15.4 | 7.9 | -1.4 |
| CC(CC1OCCCC1OC(F)(F)F)C[Si](C)(C)C + methane, C -> CCCC1OCCCC1OC(F)(F)F + CC[Si](C)(C)C | 17.9 | -0.4 | 0.1 |